Computed reaction energies (isolated molecules, 298.15 K, machine-learned potential, ±0.7 kcal/mol)

reaction	type	ΔH (kcal/mol)	Gibbs energy of reaction (kcal/mol)
C=CC=C[Si](C)(C)C + C=CC=C -> C=CC1CC=CCC1[Si](C)(C)C	Diels-Alder reaction with 1,3-butadiene	-33.5	-17.9
C=CC=C[Si](C)(C)C + Cl -> C=CCC(Cl)[Si](C)(C)C	addition of hydrogen chloride to the C=C bond	-10.3	0.6
C=CC=C[Si](C)(C)C + Br -> C[Si](C)(C)C=CCCBr	addition of hydrogen bromide to the C=C bond	-12.7	-2.3
C=CC=C[Si](C)(C)C + Br -> CC(Br)C=C[Si](C)(C)C	addition of hydrogen bromide to the C=C bond	-16.1	-4.8
C=CC=C[Si](C)(C)C + O -> C=CC(O)C[Si](C)(C)C	addition of water to the C=C bond	-7.2	4.3
C=CC=C[Si](C)(C)C + C=C -> C[Si](C)(C)C1C=CCCC1	Diels-Alder reaction with ethylene	-38.7	-24.4
C=CC=C[Si](C)(C)C + ClCl -> C=CC=C[Si](C)(C)CCl + Cl	chlorination of a saturated carbon	-26.9	-26.1
C=CC=C[Si](C)(C)C + [H][H] -> C=CCC[Si](C)(C)C	hydrogenation of the C=C bond	-24.6	-16.1
C=CC=Cc1ccc(F)cc1 + Cl -> CC(Cl)C=Cc1ccc(F)cc1	addition of hydrogen chloride to the C=C bond	-12.4	-1.9
C=CC=Cc1ccc(F)cc1 + [H][H] -> CCC=Cc1ccc(F)cc1	hydrogenation of the C=C bond	-25.6	-17.3
C=CC=Cc1ccc(F)cc1 + BrBr -> C=CC(Br)C(Br)c1ccc(F)cc1	addition of bromine to the C=C bond	-20.5	-8.7
C=CC=Cc1ccc(F)cc1 + C=CC=C -> C=CC1CC=CCC1c1ccc(F)cc1	Diels-Alder reaction with 1,3-butadiene	-32.5	-17.7
C=CC=Cc1ccc(F)cc1 + BrBr -> Fc1ccc(C=CC(Br)CBr)cc1	addition of bromine to the C=C bond	-24.9	-13.4
C=CC=Cc1ccc(F)cc1 + Br -> CC(Br)C=Cc1ccc(F)cc1	addition of hydrogen bromide to the C=C bond	-14.8	-4.0
C=CC=Cc1ccc(F)cc1 + ClCl -> C=CC=Cc1ccc(F)cc1Cl + Cl	chlorination of the aromatic ring	-27.9	-27.5
C=CC=Cc1ccc(F)cc1 + C=C -> Fc1ccc(C2C=CCCC2)cc1	Diels-Alder reaction with ethylene	-36.6	-22.5